## Tautomeric equilibria (calculated, isolated molecules, 298.15 K, ±3 kJ/mol)

tautomer A	tautomer B	ΔH (A to B) (kJ/mol)	ΔG (A to B) (kJ/mol)
COCNC(=O)c1cccc(CO)c1	COCN=C(O)c1cccc(CO)c1	45.0	46.6